Computed bond lengths and angles (gas phase, atoms numbered as in the SMILES, hydrogens last)

C#CC[C@@H](C=C)OC=N:

| bond | length (Å) |
| --- | --- |
| C1#C2 | 1.205 |
| C2-C3 | 1.460 |
| C3-C4 | 1.534 |
| C4-C5 | 1.495 |
| C5=C6 | 1.330 |
| C4-O7 | 1.432 |
| O7-C8 | 1.340 |
| C8=N9 | 1.266 |
| C1-H10 | 1.061 |
| C3-H11 | 1.089 |
| C3-H12 | 1.090 |
| C4-H13 | 1.091 |
| C5-H14 | 1.083 |
| C6-H15 | 1.080 |
| C6-H16 | 1.079 |
| C8-H17 | 1.087 |
| N9-H18 | 1.014 |

| angle | value (degrees) |
| --- | --- |
| C1-C2-C3 | 178.3 |
| C2-C3-C4 | 111.7 |
| C3-C4-C5 | 112.0 |
| C3-C4-O7 | 108.8 |
| C5-C4-O7 | 108.4 |
| C4-C5-C6 | 125.4 |
| C4-O7-C8 | 116.7 |
| O7-C8-N9 | 123.7 |

C=C[C@@H](CC)OC=N:

| bond | length (Å) |
| --- | --- |
| C1=C2 | 1.331 |
| C2-C3 | 1.493 |
| C3-C4 | 1.522 |
| C4-C5 | 1.522 |
| C3-O6 | 1.448 |
| O6-C7 | 1.336 |
| C7=N8 | 1.268 |
| C1-H9 | 1.080 |
| C1-H10 | 1.082 |
| C2-H11 | 1.085 |
| C3-H12 | 1.090 |
| C4-H13 | 1.092 |
| C4-H14 | 1.089 |
| C5-H15 | 1.090 |
| C5-H16 | 1.088 |
| C5-H17 | 1.089 |
| C7-H18 | 1.087 |
| N8-H19 | 1.014 |

| angle | value (degrees) |
| --- | --- |
| C1-C2-C3 | 123.3 |
| C2-C3-C4 | 113.0 |
| C2-C3-O6 | 105.8 |
| C4-C3-O6 | 109.3 |
| C3-C4-C5 | 112.1 |
| C3-O6-C7 | 116.6 |
| O6-C7-N8 | 124.0 |

C=C[C@@H](OC=N)C(=O)OC:

| bond | length (Å) |
| --- | --- |
| C1=C2 | 1.329 |
| C2-C3 | 1.499 |
| C3-O4 | 1.414 |
| O4-C5 | 1.343 |
| C5=N6 | 1.264 |
| C3-C7 | 1.525 |
| C7=O8 | 1.198 |
| C7-O9 | 1.339 |
| O9-C10 | 1.433 |
| C1-H11 | 1.079 |
| C1-H12 | 1.080 |
| C2-H13 | 1.082 |
| C3-H14 | 1.091 |
| C5-H15 | 1.086 |
| N6-H16 | 1.013 |
| C10-H17 | 1.087 |
| C10-H18 | 1.086 |
| C10-H19 | 1.083 |

| angle | value (degrees) |
| --- | --- |
| C1-C2-C3 | 124.6 |
| C2-C3-O4 | 109.4 |
| C2-C3-C7 | 109.7 |
| O4-C3-C7 | 109.9 |
| C3-O4-C5 | 115.2 |
| O4-C5-N6 | 122.9 |
| C3-C7-O8 | 125.4 |
| C3-C7-O9 | 109.6 |
| O8-C7-O9 | 124.9 |
| C7-O9-C10 | 114.2 |

C=C[C@@H](OC=N)C(F)(F)F:

| bond | length (Å) |
| --- | --- |
| C1=C2 | 1.329 |
| C2-C3 | 1.497 |
| C3-O4 | 1.419 |
| O4-C5 | 1.350 |
| C5=N6 | 1.261 |
| C3-C7 | 1.522 |
| C7-F8 | 1.338 |
| C7-F9 | 1.331 |
| C7-F10 | 1.333 |
| C1-H11 | 1.079 |
| C1-H12 | 1.079 |
| C2-H13 | 1.082 |
| C3-H14 | 1.090 |
| C5-H15 | 1.086 |
| N6-H16 | 1.013 |

| angle | value (degrees) |
| --- | --- |
| C1-C2-C3 | 124.1 |
| C2-C3-O4 | 111.1 |
| C2-C3-C7 | 111.5 |
| O4-C3-C7 | 106.9 |
| C3-O4-C5 | 117.0 |
| O4-C5-N6 | 123.7 |
| C3-C7-F8 | 109.8 |
| C3-C7-F9 | 112.5 |
| C3-C7-F10 | 111.1 |
| F8-C7-F9 | 107.8 |
| F8-C7-F10 | 107.8 |
| F9-C7-F10 | 107.7 |